**Computed electron affinities of radicals (gas phase, 298.15 K, machine-learned potential, ±0.5 kcal/mol)**

radical: anion, electron affinity (kcal/mol)
C=C(C)CNC(=O)[CH]N: C=C(C)CNC(=O)[CH-]N, 25.7
C=CCC(F)C[O]: C=CCC(F)C[O-], 52.1
C1=C(Cc2ccccc2)[N]N=C1C1CC1: c1ccc(Cc2cc(C3CC3)n[n-]2)cc1, 64.1
C=C(C)C[N]C(=O)CN: C=C(C)C[N-]C(=O)CN, 67.3
[C]#CC1CCN(C2CC2)C1: [C-]#CC1CCN(C2CC2)C1, 68.3